## Bonds broken and formed (computed, isolated molecules, 298.15 K, bond dissociation enthalpies in kJ/mol, machine-learned potential, ±2 kJ/mol)

O=C(OCO)c1cccc(C2CC2)c1 + [H][H] (hydrogen) -> O=Cc1cccc(C2CC2)c1 + OCO: ΔH 31.4 kJ/mol
  broken: C-O in O=C(OCO)c1cccc(C2CC2)c1 415.2, H-H in [H][H] (hydrogen) 435.4
  formed: C-H in O=Cc1cccc(C2CC2)c1 379.8, O-H in OCO 439.4

O=C(OCO)c1cccc(CO)c1 + CCl (chloromethane) -> Cc1cccc(C(=O)OCO)c1 + OCCl: ΔH -16.1 kJ/mol
  broken: C-C in O=C(OCO)c1cccc(CO)c1 416.3, C-Cl in CCl (chloromethane) 349.7
  formed: C-C in Cc1cccc(C(=O)OCO)c1 434.0, C-Cl in OCCl 348.1

O=C(OCO)c1ccccc1 + Br (hydrogen bromide) -> O=C(OCO)c1cccc(Br)c1 + [H][H] (hydrogen): ΔH 60.1 kJ/mol
  broken: C-H in O=C(OCO)c1ccccc1 473.0, Br-H in Br (hydrogen bromide) 364.7
  formed: C-Br in O=C(OCO)c1cccc(Br)c1 342.2, H-H in [H][H] (hydrogen) 435.4